Calculated positions (Å), a relaxed molecule. Atoms in the order of the SMILES, hydrogens last

CO/C(C)=N\CF

Bonds of each atom but hydrogen, with their lengths:
C1: O2 1.422, H8 1.089, H9 1.089, H10 1.085
O2: C1 1.422, C3 1.364
C3: O2 1.364, C4 1.494, N5 1.265
C4: C3 1.494, H11 1.090, H12 1.083, H13 1.089
N5: C3 1.265, C6 1.428
C6: N5 1.428, F7 1.378, H14 1.090, H15 1.090
F7: C6 1.378

C3=N5 Z: O2 and C6 on the same side

atom	x (Å)	y (Å)	z (Å)
C1	-0.219	1.448	-1.348
O2	0.390	0.755	-0.266
C3	-0.170	-0.405	0.183
C4	-1.407	-0.919	-0.478
N5	0.366	-1.026	1.146
C6	1.551	-0.461	1.708
F7	1.982	-1.281	2.728
H8	-1.230	1.765	-1.098
H9	-0.237	0.840	-2.251
H10	0.399	2.323	-1.519
H11	-2.226	-0.204	-0.402
H12	-1.689	-1.839	0.020
H13	-1.235	-1.121	-1.534
H14	2.356	-0.401	0.975
H15	1.367	0.525	2.135